Computed bond lengths and angles (gas phase, atoms numbered as in the SMILES, hydrogens last)

**NCC[C@@H](N)CO**

bond	length (Å)
N1-C2	1.469
C2-C3	1.523
C3-C4	1.540
C4-N5	1.456
C4-C6	1.525
C6-O7	1.412

angle	value (degrees)
N1-C2-C3	111.7
C2-C3-C4	117.9
C3-C4-N5	114.6
C3-C4-C6	114.9
N5-C4-C6	107.6
C4-C6-O7	113.2

**CO[C@@H](O)c1ccccc1**

bond	length (Å)
C1-O2	1.417
O2-C3	1.396
C3-O4	1.407
C3-C5	1.511
C5:C6	1.392
C6:C7	1.391
C7:C8	1.390
C8:C9	1.391
C9:C10	1.390
C10:C5	1.395

angle	value (degrees)
C1-O2-C3	112.5
O2-C3-O4	112.1
O2-C3-C5	108.5
O4-C3-C5	112.1
C3-C5-C6	121.5
C3-C5-C10	119.0
C6-C5-C10	119.5
C5-C6-C7	120.1
C6-C7-C8	120.3
C7-C8-C9	119.7
C8-C9-C10	120.1
C9-C10-C5	120.3

**CCCC[N+](=O)[O-]**

bond	length (Å)
C1-C2	1.521
C2-C3	1.522
C3-C4	1.516
C4-N5	1.496
N5=O6	1.221
N5-O7	1.221

angle	value (degrees)
C1-C2-C3	111.8
C2-C3-C4	113.1
C3-C4-N5	110.0
C4-N5-O6	117.9
C4-N5-O7	116.9
O6-N5-O7	125.2

**C[S@@](=O)/C=C/OCc1ccccc1**

bond	length (Å)
C1-S2	1.799
S2=O3	1.482
S2-C4	1.769
C4=C5	1.335
C5-O6	1.349
O6-C7	1.422
C7-C8	1.508
C8:C9	1.392
C9:C10	1.391
C10:C11	1.390
C11:C12	1.392
C12:C13	1.390
C13:C8	1.393

angle	value (degrees)
C1-S2-O3	106.5
C1-S2-C4	95.9
O3-S2-C4	107.4
S2-C4-C5	117.6
C4-C5-O6	127.6
C5-O6-C7	116.6
O6-C7-C8	113.3
C7-C8-C9	120.0
C7-C8-C13	120.7
C9-C8-C13	119.3
C8-C9-C10	120.5
C9-C10-C11	119.9
C10-C11-C12	119.7
C11-C12-C13	120.3

**COCc1nc(C)c(P(C)C)c(C(F)F)n1**

bond	length (Å)
C1-O2	1.413
O2-C3	1.395
C3-C4	1.513
C4:N5	1.326
N5:C6	1.339
C6-C7	1.502
C6:C8	1.415
C8-P9	1.850
P9-C10	1.830
P9-C11	1.838
C8:C12	1.402
C12-C13	1.510
C13-F14	1.360
C13-F15	1.358
C12:N16	1.335
N16:C4	1.331

angle	value (degrees)
C1-O2-C3	112.6
O2-C3-C4	115.2
C3-C4-N5	119.5
C3-C4-N16	115.0
N5-C4-N16	125.4
C4-N5-C6	117.4
N5-C6-C7	114.5
N5-C6-C8	122.7
C7-C6-C8	122.8
C6-C8-P9	114.4
C6-C8-C12	113.8
P9-C8-C12	131.7
C8-P9-C10	108.4
C8-P9-C11	100.3

**ClC[C@@H]1CS1**

bond	length (Å)
Cl1-C2	1.793
C2-C3	1.496
C3-C4	1.477
C4-S5	1.815
S5-C3	1.813

angle	value (degrees)
Cl1-C2-C3	109.8
C2-C3-C4	118.7
C2-C3-S5	115.6
C4-C3-S5	66.1
C3-C4-S5	65.9
C4-S5-C3	48.0